Computed enthalpies of homolysis (isolated molecules, 298.15 K, some bonds left out, from a machine-learned potential, ±0.02 eV)

CC(CC#N)[N+](=O)[O-]

bond	radicals formed	enthalpy of homolysis (eV)
C-N	C[CH]CC#N + O=[N+][O-]	2.624
C-C	C[CH][N+](=O)[O-] + [CH2]C#N	3.364
C-C	methyl radical ([CH3]) + N#CC[CH][N+](=O)[O-]	3.916
C-H	CC([CH]C#N)[N+](=O)[O-] + hydrogen atom ([H])	4.108
C-H	C[C](CC#N)[N+](=O)[O-] + hydrogen atom ([H])	4.110
C-H	[CH2]C(CC#N)[N+](=O)[O-] + hydrogen atom ([H])	4.511
C-C	[CH2]C(C)[N+](=O)[O-] + [C]#N	5.179

CC#CCC(N)(O)SC

bond	radicals formed	enthalpy of homolysis (eV)
C-S	CC#CC[C](N)O + C[S]	2.962
C-C	[CH2]C#CC + CS[C](N)O	3.144
C-S	CC#CCC(N)(O)[S] + methyl radical ([CH3])	3.231
C-N	CC#CC[C](O)SC + amino radical ([NH2])	3.691
C-H	CC#C[CH]C(N)(O)SC + hydrogen atom ([H])	3.851
C-H	[CH2]C#CCC(N)(O)SC + hydrogen atom ([H])	3.947
C-O	CC#CC[C](N)SC + hydroxyl radical ([OH])	3.979
C-H	[CH2]SC(N)(O)CC#CC + hydrogen atom ([H])	4.100
N-H	CC#CCC([NH])(O)SC + hydrogen atom ([H])	4.304
C-C	[C]#CC + [CH2]C(N)(O)SC	5.404
C-C	methyl radical ([CH3]) + [C]#CCC(N)(O)SC	5.460